Calculated reaction enthalpies from bond strengths (gas phase, 298.15 K, bond dissociation enthalpies in kJ/mol, ±2 kJ/mol):

CC(=O)SCS(C)=O + S (hydrogen sulfide) -> CS (methanethiol) + CS(=O)CSC=O; broken C-C in CC(=O)SCS(C)=O 355.2, S-H in S (hydrogen sulfide) 380.5; formed C-S in CS (methanethiol) 311.1, C-H in CS(=O)CSC=O 372.9; ΔH 735.7 - 684.0 = 51.7 kJ/mol

CCc1cn(C)cn1 + BrBr (bromine) -> Cn1cnc(CCBr)c1 + Br (hydrogen bromide); broken C-H in CCc1cn(C)cn1 426.4, Br-Br in BrBr (bromine) 192.5; formed C-Br in Cn1cnc(CCBr)c1 304.2, H-Br in Br (hydrogen bromide) 364.7; ΔH 618.9 - 668.9 = -50.0 kJ/mol

O=C(NCC(F)(F)F)c1cccc(F)c1 + CCl (chloromethane) -> C (methane) + O=C(NC(Cl)C(F)(F)F)c1cccc(F)c1; broken H-C in O=C(NCC(F)(F)F)c1cccc(F)c1 394.9, C-Cl in CCl (chloromethane) 349.7; formed H-C in C (methane) 438.0, C-Cl in O=C(NC(Cl)C(F)(F)F)c1cccc(F)c1 313.1; ΔH 744.6 - 751.1 = -6.5 kJ/mol